Computed conformers (gas phase, atoms numbered as in the SMILES, hydrogens last, ±0.4 kJ/mol):

**C#CCC/N=C(/CCc1ccccc1)OC**

conformer: shape, energy above the lowest (kJ/mol)
1: C2-C3-C4-N5 -176°; C3-C4-N5-C6 -82°; N5-C6-C7-C8 -77°; C6-C7-C8-C9 -65°; C7-C8-C9-C10 -88°, 0.00
2: C2-C3-C4-N5 -178°; C3-C4-N5-C6 -81°; N5-C6-C7-C8 -74°; C6-C7-C8-C9 -65°; C7-C8-C9-C10 -86°, 0.12
3: C2-C3-C4-N5 -180°; C3-C4-N5-C6 177°; N5-C6-C7-C8 -16°; C6-C7-C8-C9 -73°; C7-C8-C9-C10 -73°, 0.33
4: C2-C3-C4-N5 -176°; C3-C4-N5-C6 -85°; N5-C6-C7-C8 0°; C6-C7-C8-C9 -179°; C7-C8-C9-C10 -92°, 1.56
5: C2-C3-C4-N5 76°; C3-C4-N5-C6 -109°; N5-C6-C7-C8 -67°; C6-C7-C8-C9 -72°; C7-C8-C9-C10 -85°, 3.45

**C#CCC/N=C(\CCc1ccccc1)OC**

1: C2-C3-C4-N5 179°; C3-C4-N5-C6 123°; N5-C6-C7-C8 -108°; C6-C7-C8-C9 59°; C7-C8-C9-C10 -102°, 0.00
2: C2-C3-C4-N5 68°; C3-C4-N5-C6 -109°; N5-C6-C7-C8 -99°; C6-C7-C8-C9 66°; C7-C8-C9-C10 -91°, 3.73
3: C2-C3-C4-N5 -176°; C3-C4-N5-C6 -105°; N5-C6-C7-C8 -101°; C6-C7-C8-C9 65°; C7-C8-C9-C10 -89°, 6.64
4: C2-C3-C4-N5 68°; C3-C4-N5-C6 -110°; N5-C6-C7-C8 -79°; C6-C7-C8-C9 -56°; C7-C8-C9-C10 96°, 8.92
5: C2-C3-C4-N5 -180°; C3-C4-N5-C6 -174°; N5-C6-C7-C8 93°; C6-C7-C8-C9 -178°; C7-C8-C9-C10 91°, 10.25

**C#CCC/N=C(/CN(C)C)OC**

1: C2-C3-C4-N5 -179°; C3-C4-N5-C6 177°; N5-C6-C7-N8 -112°; C6-C7-N8-C9 -172°; N5-C6-O11-C12 -170°, 0.00
2: C2-C3-C4-N5 -176°; C3-C4-N5-C6 -85°; N5-C6-C7-N8 -113°; C6-C7-N8-C9 -171°; N5-C6-O11-C12 -167°, 1.44
3: C2-C3-C4-N5 68°; C3-C4-N5-C6 -121°; N5-C6-C7-N8 -113°; C6-C7-N8-C9 67°; N5-C6-O11-C12 -169°, 1.64
4: C2-C3-C4-N5 -66°; C3-C4-N5-C6 167°; N5-C6-C7-N8 109°; C6-C7-N8-C9 -68°; N5-C6-O11-C12 174°, 2.35
5: C2-C3-C4-N5 -66°; C3-C4-N5-C6 170°; N5-C6-C7-N8 -112°; C6-C7-N8-C9 68°; N5-C6-O11-C12 -169°, 3.52

**C#CCC/N=C(/CO)OC**

1: C2-C3-C4-N5 -176°; C3-C4-N5-C6 -86°; N5-C6-C7-O8 0°; C6-C7-O8-H18 0°; N5-C6-O9-C10 -176°; hydrogen bond O8-H···N5 1.96 Å, 0.00
2: C2-C3-C4-N5 65°; C3-C4-N5-C6 -109°; N5-C6-C7-O8 -1°; C6-C7-O8-H18 1°; N5-C6-O9-C10 169°; hydrogen bond O8-H···N5 1.96 Å, 0.01
3: C2-C3-C4-N5 65°; C3-C4-N5-C6 -171°; N5-C6-C7-O8 0°; C6-C7-O8-H18 -1°; N5-C6-O9-C10 178°; hydrogen bond O8-H···N5 1.97 Å, 1.25
4: C2-C3-C4-N5 61°; C3-C4-N5-C6 83°; N5-C6-C7-O8 -1°; C6-C7-O8-H18 2°; N5-C6-O9-C10 175°; hydrogen bond O8-H···N5 1.96 Å, 4.04

**C#CCC/N=C(\CO)OC**

1: C2-C3-C4-N5 66°; C3-C4-N5-C6 -111°; N5-C6-C7-O8 -163°; C6-C7-O8-H18 -27°; N5-C6-O9-C10 -1°, 0.00
2: C2-C3-C4-N5 -66°; C3-C4-N5-C6 111°; N5-C6-C7-O8 179°; C6-C7-O8-H18 1°; N5-C6-O9-C10 1°, 0.32
3: C2-C3-C4-N5 180°; C3-C4-N5-C6 175°; N5-C6-C7-O8 164°; C6-C7-O8-H18 26°; N5-C6-O9-C10 -1°, 1.01
4: C2-C3-C4-N5 -177°; C3-C4-N5-C6 -101°; N5-C6-C7-O8 160°; C6-C7-O8-H18 29°; N5-C6-O9-C10 0°, 2.77
5: C2-C3-C4-N5 67°; C3-C4-N5-C6 -111°; N5-C6-C7-O8 -68°; C6-C7-O8-H18 -64°; N5-C6-O9-C10 -2°, 2.90

**C#CCC/N=C(/COC(F)(F)F)OC**

1: C2-C3-C4-N5 -65°; C3-C4-N5-C6 104°; N5-C6-C7-O8 -131°; C6-C7-O8-C9 80°; C7-O8-C9-F10 -61°, 0.00
2: C2-C3-C4-N5 -177°; C3-C4-N5-C6 -85°; N5-C6-C7-O8 -116°; C6-C7-O8-C9 -170°; C7-O8-C9-F10 -56°, 0.64
3: C2-C3-C4-N5 -177°; C3-C4-N5-C6 -87°; N5-C6-C7-O8 -124°; C6-C7-O8-C9 74°; C7-O8-C9-F10 -66°, 1.11
4: C2-C3-C4-N5 179°; C3-C4-N5-C6 179°; N5-C6-C7-O8 124°; C6-C7-O8-C9 -69°; C7-O8-C9-F10 -52°, 1.13
5: C2-C3-C4-N5 67°; C3-C4-N5-C6 -161°; N5-C6-C7-O8 115°; C6-C7-O8-C9 170°; C7-O8-C9-F10 177°, 1.44